Computed proton affinities (isolated molecules, 298.15 K, from a machine-learned potential, ±0.6 kcal/mol):

**CC(=O)OC1CCCCC1CO**

ion formed	atom	proton affinity (kcal/mol)
CC(=[OH+])OC1CCCCC1CO	O	209.1
CC(=O)[OH+]C1CCCCC1CO	O	195.0

**CC(=O)OC1CCCCC1F**

ion formed	atom	proton affinity (kcal/mol)
CC(=[OH+])OC1CCCCC1F	O	204.9
CC(=O)[OH+]C1CCCCC1F	O	185.6

**CC(=O)OC1CCCCC1OC(C)=O**

ion formed	atom	proton affinity (kcal/mol)
CC(=O)OC1CCCCC1OC(C)=[OH+]	O	207.4

**CC(=O)OC1CCCCC1S(C)(=O)=O**

ion formed	atom	proton affinity (kcal/mol)
CC(=O)OC1CCCCC1S(C)(=O)=[OH+]	O	210.5
CC(=[OH+])OC1CCCCC1S(C)(=O)=O	O	206.6